Calculated tautomers (gas phase, 298.15 K, machine-learned potential, ±0.8 kcal/mol)

tautomer A	tautomer B	ΔH (A to B) (kcal/mol)	ΔG (A to B) (kcal/mol)
CC(C)(CC=NO)C1(CC(O)S(=O)(=O)c2nnco2)CC1	CC(C)(CCN=O)C1(CC(O)S(=O)(=O)c2nnco2)CC1	18.5	18.4
COC(=O)CP(C)c1snc(F)c1C(C)(C)CN	COC(O)=CP(C)c1snc(F)c1C(C)(C)CN	22.4	22.0
C#Cc1cc(OC(C)=O)cc(C=C)n1	C#Cc1cc(OC(=C)O)cc(C=C)n1	24.4	25.0